Computed effects of one substituent (isolated molecules, 298.15 K, ±0.4 kcal/mol)

Bond dissociation enthalpy:

substituent,molecule,product,bond dissociation enthalpy (kcal/mol)
tert-butyl,CC(C)(C)CC(O)O,CC(C)(C)CC([O])O + [H],105.0
ethyl,CCCC(O)O,CCCC([O])O + [H],105.6
propargyl,C#CCCC(O)O,C#CCCC([O])O + [H],105.8
carboxymethyl,O=C(O)CCC(O)O,[O]C(O)CCC(=O)O + [H],106.3
hydroxymethyl,OCCC(O)O,[O]C(O)CCO + [H],106.9
acetamido,CC(=O)NCC(O)O,CC(=O)NCC([O])O + [H],107.1
ethynyl,C#CCC(O)O,C#CCC([O])O + [H],107.4
aminomethyl,NCCC(O)O,NCCC([O])O + [H],107.6
acetoxy,CC(=O)OCC(O)O,CC(=O)OCC([O])O + [H],107.8
2-oxopropyl,CC(=O)CCC(O)O,CC(=O)CCC([O])O + [H],107.9
bromo,OC(O)CBr,[O]C(O)CBr + [H],108.5
nitro,O=[N+]([O-])CC(O)O,[O]C(O)C[N+](=O)[O-] + [H],109.3

substituent,molecule,product,bond dissociation enthalpy (kcal/mol)
2-thienyl,C=Cc1cccc(-c2cccs2)c1,C=Cc1[c]c(-c2cccs2)ccc1 + [H],111.8
4-methylphenyl,C=Cc1cccc(-c2ccc(C)cc2)c1,C=Cc1[c]c(-c2ccc(C)cc2)ccc1 + [H],112.0
aminomethyl,C=Cc1cccc(CN)c1,C=Cc1[c]c(CN)ccc1 + [H],112.0
4-nitrophenyl,C=Cc1cccc(-c2ccc([N+](=O)[O-])cc2)c1,C=Cc1[c]c(-c2ccc([N+](=O)[O-])cc2)ccc1 + [H],112.1
4-pyridyl,C=Cc1cccc(-c2ccncc2)c1,C=Cc1[c]c(-c2ccncc2)ccc1 + [H],112.1
allyl,C=CCc1cccc(C=C)c1,C=CCc1[c]c(C=C)ccc1 + [H],112.2
cyclobutyl,C=Cc1cccc(C2CCC2)c1,C=Cc1[c]c(C2CCC2)ccc1 + [H],112.3
propargyl,C#CCc1cccc(C=C)c1,C#CCc1[c]c(C=C)ccc1 + [H],112.4
mercapto,C=Cc1cccc(S)c1,C=Cc1[c]c(S)ccc1 + [H],112.8
bromo,C=Cc1cccc(Br)c1,C=Cc1[c]c(Br)ccc1 + [H],113.4
trifluoromethyl,C=Cc1cccc(C(F)(F)F)c1,C=Cc1[c]c(C(F)(F)F)ccc1 + [H],113.6
fluoro,C=Cc1cccc(F)c1,C=Cc1[c]c(F)ccc1 + [H],114.7

Proton affinity:

substituent,molecule,product,proton affinity (kcal/mol)
cyanomethyl,N#CCC(NBr)C(=O)O,N#CCC([NH2+]Br)C(=O)O,199.8
difluoromethyl,O=C(O)C(NBr)C(F)F,O=C(O)C([NH2+]Br)C(F)F,201.9
H,O=C(O)CNBr,O=C(O)C[NH2+]Br,203.0
4-cyanophenyl,N#Cc1ccc(C(NBr)C(=O)O)cc1,N#Cc1ccc(C([NH2+]Br)C(=O)O)cc1,204.2
4-fluorophenyl,O=C(O)C(NBr)c1ccc(F)cc1,O=C(O)C([NH2+]Br)c1ccc(F)cc1,209.1
hydroxymethyl,O=C(O)C(CO)NBr,O=C(O)C(CO)[NH2+]Br,210.2